Heats of reaction, computed (gas phase, 298.15 K, ±3 kJ/mol)

reaction: ΔH (kJ/mol), ΔG (kJ/mol)
O=Cc1ccc(F)nn1 + OO = O=C(O)c1ccc(F)nn1 + O: -365.2, -358.2
O=Cc1ccc(F)nn1 + O[N+](=O)[O-] = O=Cc1nnc(F)cc1[N+](=O)[O-] + O: -70.8, -65.9
O=Cc1ccc(F)nn1 + O[N+](=O)[O-] = O=Cc1cc([N+](=O)[O-])c(F)nn1 + O: -74.5, -69.6
O=Cc1ccc(F)nn1 + CO = COC(O)c1ccc(F)nn1: -47.8, 5.3
O=Cc1cccnn1 + OO = O=C(O)c1cccnn1 + O: -367.7, -360.5
O=Cc1cccnn1 + O = OC(O)c1cccnn1: -26.9, 20.1
O=Cc1cccnn1 + O[N+](=O)[O-] = O=Cc1nnccc1[N+](=O)[O-] + O: -76.8, -72.0
O=Cc1cccnn1 + C = C=O + Cc1cccnn1: 40.2, 32.0
OCc1ccc(F)nn1 + C = CO + Cc1ccc(F)nn1: 22.8, 12.4
OCc1ccc(F)nn1 + ClCl = OCc1nnc(F)cc1Cl + Cl: -116.8, -113.7
OCc1ccc(F)nn1 = O=Cc1ccc(F)nn1 + [H][H]: 73.9, 38.5
OCc1ccc(F)nn1 + ClCl = OCc1cc(Cl)c(F)nn1 + Cl: -107.5, -105.4
OCc1ccc(O)nn1 + ClCl = OCc1nnc(O)cc1Cl + Cl: -118.5, -115.5
OCc1ccc(O)nn1 + ClCl = OCc1cc(Cl)c(O)nn1 + Cl: -110.5, -108.4
OCc1ccc(O)nn1 + C = CO + Cc1ccc(O)nn1: 24.6, 14.2
OCc1ccc(O)nn1 + O[N+](=O)[O-] = O=[N+]([O-])c1cc(CO)nnc1O + O: -92.7, -86.0
Oc1ccc(Cl)nn1 + ClCl = Oc1cc(Cl)c(Cl)nn1 + Cl: -109.9, -107.6
Oc1ccc(Cl)nn1 + ClCl = Oc1nnc(Cl)cc1Cl + Cl: -109.3, -107.3
Oc1ccc(Cl)nn1 + O[N+](=O)[O-] = O=[N+]([O-])c1cc(Cl)nnc1O + O: -90.0, -83.3
Oc1ccc(Cl)nn1 + O[N+](=O)[O-] = O=[N+]([O-])c1cc(O)nnc1Cl + O: -79.9, -75.0
Sc1ccc(Br)nn1 + O[N+](=O)[O-] = O=[N+]([O-])c1cc(Br)nnc1S + O: -96.0, -88.6
Sc1ccc(Br)nn1 + ClCl = Sc1cc(Cl)c(Br)nn1 + Cl: -110.4, -108.1
Sc1ccc(Br)nn1 + O[N+](=O)[O-] = O=[N+]([O-])c1cc(S)nnc1Br + O: -80.5, -75.4
Sc1ccc(Br)nn1 + Cl = Sc1ccc(Cl)nn1 + Br: 2.8, 2.8